**Conformers (computed, isolated molecules, atoms numbered as in the SMILES, hydrogens last, ±0.1 kcal/mol)**

**CC(C)(C)c1ccc(C2CC2)cc1**

| conformer | shape | ΔE (kcal/mol) |
| --- | --- | --- |
| 1 | C1-C2-C5-C6 0°; C7-C8-C9-C10 145° | 0.00 |
| 2 | C1-C2-C5-C6 0°; C7-C8-C9-C10 127° | 0.93 |

**CC(C)(C)c1ccc(OS(=O)(=O)O)cc1**

| conformer | shape | ΔE (kcal/mol) |
| --- | --- | --- |
| 1 | C1-C2-C5-C6 179°; C7-C8-O9-S10 103°; C8-O9-S10-O11 -177°; O9-S10-O13-H27 97° | 0.00 |
| 2 | C1-C2-C5-C6 60°; C7-C8-O9-S10 -77°; C8-O9-S10-O11 44°; O9-S10-O13-H27 -85° | 0.21 |
| 3 | C1-C2-C5-C6 2°; C7-C8-O9-S10 92°; C8-O9-S10-O11 -66°; O9-S10-O13-H27 -86° | 0.95 |
| 4 | C1-C2-C5-C6 -180°; C7-C8-O9-S10 158°; C8-O9-S10-O11 -173°; O9-S10-O13-H27 81° | 1.05 |